**Reaction energies (computed, gas phase, 298.15 K, ±0.4 to 1 kcal/mol)**

reaction: type | reaction enthalpy (kcal/mol) | Gibbs energy of reaction (kcal/mol)
- O=CC(=O)C1CCC1 + [H][H] (hydrogen) -> O=CC(O)C1CCC1: hydrogenation of the C=O bond | -20.2 | -10.8
- O=CC(=O)C1CCC1 + ClCl (chlorine) -> O=CC(=O)C1CCC1Cl + Cl (hydrogen chloride): chlorination of a saturated carbon | -31.2 | -30.6
- O=CC(=O)C1CCC1 + ClCl (chlorine) -> O=CC(=O)C1(Cl)CCC1 + Cl (hydrogen chloride): chlorination of a saturated carbon | -28.9 | -27.9
- O=CC(=O)C1CCC1 + [H][H] (hydrogen) -> O=C(CO)C1CCC1: hydrogenation of the C=O bond | -23.8 | -14.7
- O=CC(=O)C1CCC1 + O (water) -> O=C(C(O)O)C1CCC1: hydration of the carbonyl group | -9.5 | 2.1
- O=CC(=O)C1CCC1 + NO (hydroxylamine) -> O=CC(=NO)C1CCC1 + O (water): oxime formation | -14.7 | -12.5
- O=CC(=O)C1CCC1 + C#N (hydrogen cyanide) -> N#CC(O)C(=O)C1CCC1: addition of hydrogen cyanide to the carbonyl group | -17.5 | -6.1
- O=CC(=O)C1CCC1 + CO (methanol) -> COC(O)C(=O)C1CCC1: addition of methanol to the carbonyl group | -15.5 | -2.5
- C#CCCC(C=O)CCl + [H][H] (hydrogen) -> C#CCCC(CO)CCl: hydrogenation of the C=O bond | -18.0 | -9.4
- C#CCCC(C=O)CCl + O (water) -> C#CCCC(C=O)CO + Cl (hydrogen chloride): exchange of chlorine for hydroxyl | 4.9 | 5.6
- C#CCCC(C=O)CCl + [H][H] (hydrogen) -> C=CCCC(C=O)CCl: hydrogenation of the C#C bond to C=C | -39.2 | -30.4
- C#CCCC(C=O)CCl + ClCl (chlorine) -> C#CCC(Cl)C(C=O)CCl + Cl (hydrogen chloride): chlorination of a saturated carbon | -28.5 | -28.0
- C#CCCC(C=O)CCl + CO (methanol) -> C#CCCC(CCl)C(O)OC: addition of methanol to the carbonyl group | -11.8 | 1.4
- C#CCCC(C=O)CCl + O (water) -> C#CCCC(CCl)C(O)O: hydration of the carbonyl group | -8.3 | 3.8
- C#CCCC(C=O)CCl + C (methane) -> C#CC (propyne) + CCC(C=O)CCl: exchange of groups with methane | 2.5 | 1.0
- C#CCCC(C=O)CCl + OO (hydrogen peroxide) -> C#CCCC(CCl)C(=O)O + O (water): oxidation of the C(=O)-H group with hydrogen peroxide | -88.5 | -86.9
- COC(=O)N1CCOC(C)C1 + O (water) -> CC1CN(C(=O)O)CCO1 + CO (methanol): hydrolysis of the C(=O)-O bond | 4.1 | 2.9
- COC(=O)N1CCOC(C)C1 + ClCl (chlorine) -> COC(=O)N1CCOC(C)(Cl)C1 + Cl (hydrogen chloride): chlorination of a saturated carbon | -33.8 | -32.6
- COC(=O)N1CCOC(C)C1 + ClCl (chlorine) -> COC(=O)N1CC(C)OC(Cl)C1 + Cl (hydrogen chloride): chlorination of a saturated carbon | -33.1 | -32.2
- CSc1cccc(C=CCC(C)C)c1 + C=CC=C (1,3-butadiene) -> CSc1cccc(C2CC=CCC2CC(C)C)c1: Diels-Alder reaction with 1,3-butadiene | -35.7 | -20.4
- CSc1cccc(C=CCC(C)C)c1 + ClCl (chlorine) -> CSc1cccc(C=CC(Cl)C(C)C)c1 + Cl (hydrogen chloride): chlorination of a saturated carbon | -30.4 | -29.5
- CSc1cccc(C=CCC(C)C)c1 + OO (hydrogen peroxide) -> CC(C)CC=Cc1cccc(S(C)=O)c1 + O (water): oxidation of the sulfur atom with hydrogen peroxide | -51.1 | -49.6
- CSc1cccc(C=CCC(C)C)c1 + C (methane) -> C=CCC(C)C + CSc1cccc(C)c1: exchange of groups with methane | 8.2 | 4.7
- CSc1cccc(C=CCC(C)C)c1 + ClCl (chlorine) -> CSc1cccc(C=CCC(C)CCl)c1 + Cl (hydrogen chloride): chlorination of a saturated carbon | -28.7 | -27.5
- CSc1cccc(C=CCC(C)C)c1 + Cl (hydrogen chloride) -> CSc1cccc(CC(Cl)CC(C)C)c1: addition of hydrogen chloride to the C=C bond | -12.6 | -1.5
- CSc1cccc(C=CCC(C)C)c1 + O (water) -> CSc1cccc(CC(O)CC(C)C)c1: addition of water to the C=C bond | -7.8 | 4.0
- CSc1cccc(C=CCC(C)C)c1 + C (methane) -> CCC (propane) + CCC=Cc1cccc(SC)c1: exchange of groups with methane | 4.9 | 2.7
- CSCN=CCOC(C)=O + [H][H] (hydrogen) -> CSCNCCOC(C)=O: hydrogenation of the C=N bond | -24.3 | -15.5
- CSCN=CCOC(C)=O + ClCl (chlorine) -> CC(=O)OCC=NCSCCl + Cl (hydrogen chloride): chlorination of a saturated carbon | -30.2 | -28.4
- CSCN=CCOC(C)=O + OO (hydrogen peroxide) -> CC(=O)OCC=NCS(C)=O + O (water): oxidation of the sulfur atom with hydrogen peroxide | -54.1 | -51.6
- CSCN=CCOC(C)=O + C (methane) -> C=NCSC + CCOC(C)=O (ethyl acetate): exchange of groups with methane | 5.8 | 3.1
- CSCN=CCOC(C)=O + ClCl (chlorine) -> CSC(Cl)N=CCOC(C)=O + Cl (hydrogen chloride): chlorination of a saturated carbon | -30.1 | -29.1
- CSCN=CCOC(C)=O + O (water) -> CC(=O)O (acetic acid) + CSCN=CCO: hydrolysis of the C(=O)-O bond | 0.8 | -0.9
- CCC1CCCC1c1ccccc1 + C (methane) -> CC (ethane) + CC1CCCC1c1ccccc1: exchange of groups with methane | 2.6 | 1.7
- CCC1CCCC1c1ccccc1 + ClCl (chlorine) -> ClCCC1CCCC1c1ccccc1 + Cl (hydrogen chloride): chlorination of a saturated carbon | -29.3 | -28.4
- CCC1CCCC1c1ccccc1 + O[N+](=O)[O-] (nitric acid) -> CCC1CCCC1c1cccc([N+](=O)[O-])c1 + O (water): nitration of the aromatic ring with nitric acid | -31.4 | -29.7
- CCC1CCCC1c1ccccc1 + ClCl (chlorine) -> CCC1(Cl)CCCC1c1ccccc1 + Cl (hydrogen chloride): chlorination of a saturated carbon | -33.0 | -31.5
- CCC1CCCC1c1ccccc1 + ClCl (chlorine) -> CCC1CCCC1c1ccc(Cl)cc1 + Cl (hydrogen chloride): chlorination of the aromatic ring | -29.7 | -29.1
- CCC1CCCC1c1ccccc1 + O[N+](=O)[O-] (nitric acid) -> CCC1CCCC1c1ccccc1[N+](=O)[O-] + O (water): nitration of the aromatic ring with nitric acid | -28.0 | -26.3
- CCC1CCCC1c1ccccc1 + ClCl (chlorine) -> CCC1CCCC1c1cccc(Cl)c1 + Cl (hydrogen chloride): chlorination of the aromatic ring | -29.9 | -29.3
- c1ccc(C2CCCC(C3CC3)C2)cc1 + O[N+](=O)[O-] (nitric acid) -> O=[N+]([O-])c1cccc(C2CCCC(C3CC3)C2)c1 + O (water): nitration of the aromatic ring with nitric acid | -31.4 | -29.7
- c1ccc(C2CCCC(C3CC3)C2)cc1 + [H][H] (hydrogen) -> CC(C)C1CCCC(c2ccccc2)C1: opening of the three-membered ring with hydrogen | -35.5 | -27.4
- c1ccc(C2CCCC(C3CC3)C2)cc1 + ClCl (chlorine) -> ClC1CCC(c2ccccc2)CC1C1CC1 + Cl (hydrogen chloride): chlorination of a saturated carbon | -31.4 | -30.7
- c1ccc(C2CCCC(C3CC3)C2)cc1 + O[N+](=O)[O-] (nitric acid) -> O=[N+]([O-])c1ccc(C2CCCC(C3CC3)C2)cc1 + O (water): nitration of the aromatic ring with nitric acid | -31.0 | -29.3
- c1ccc(C2CCCC(C3CC3)C2)cc1 + ClCl (chlorine) -> ClC1CC(c2ccccc2)CC(C2CC2)C1 + Cl (hydrogen chloride): chlorination of a saturated carbon | -32.2 | -31.5
- c1ccc(C2CCCC(C3CC3)C2)cc1 + ClCl (chlorine) -> Clc1cccc(C2CCCC(C3CC3)C2)c1 + Cl (hydrogen chloride): chlorination of the aromatic ring | -29.9 | -29.2
- c1ccc(C2CCCC(C3CC3)C2)cc1 + ClCl (chlorine) -> Clc1ccc(C2CCCC(C3CC3)C2)cc1 + Cl (hydrogen chloride): chlorination of the aromatic ring | -29.6 | -29.0
- c1ccc(C2CCCC(C3CC3)C2)cc1 + [H][H] (hydrogen) -> CCCC1CCCC(c2ccccc2)C1: opening of the three-membered ring with hydrogen | -35.2 | -27.6
- N#Cc1cscc1C1CC1 + ClCl (chlorine) -> N#Cc1c(C2CC2)csc1Cl + Cl (hydrogen chloride): chlorination of the aromatic ring | -24.3 | -23.9
- N#Cc1cscc1C1CC1 + O (water) -> NC(=O)c1cscc1C1CC1: addition of water to the C≡N bond | -17.4 | -5.5
- N#Cc1cscc1C1CC1 + ClCl (chlorine) -> N#Cc1cscc1C1(Cl)CC1 + Cl (hydrogen chloride): chlorination of a saturated carbon | -27.5 | -26.2
- N#Cc1cscc1C1CC1 + O[N+](=O)[O-] (nitric acid) -> N#Cc1csc([N+](=O)[O-])c1C1CC1 + O (water): nitration of the aromatic ring with nitric acid | -23.2 | -21.3
- N#Cc1cscc1C1CC1 + [H][H] (hydrogen) -> CC(C)c1cscc1C#N: opening of the three-membered ring with hydrogen | -37.2 | -29.0
- N#Cc1cscc1C1CC1 + ClCl (chlorine) -> N#Cc1csc(Cl)c1C1CC1 + Cl (hydrogen chloride): chlorination of the aromatic ring | -24.6 | -23.8
- N#Cc1cscc1C1CC1 + ClCl (chlorine) -> N#Cc1cscc1C1CC1Cl + Cl (hydrogen chloride): chlorination of a saturated carbon | -27.4 | -26.6
- N#Cc1cscc1C1CC1 + [H][H] (hydrogen) -> CCCc1cscc1C#N: opening of the three-membered ring with hydrogen | -36.6 | -29.0
- C=C(C)[SiH2]OC + [H][H] (hydrogen) -> CO[SiH2]C(C)C: hydrogenation of the C=C bond | -27.6 | -19.1
- C=C(C)[SiH2]OC + ClCl (chlorine) -> C=C(CCl)[SiH2]OC + Cl (hydrogen chloride): chlorination of a saturated carbon | -27.6 | -27.0
- C=C(C)[SiH2]OC + ClCl (chlorine) -> C=C(C)[SiH2]OCCl + Cl (hydrogen chloride): chlorination of a saturated carbon | -30.8 | -30.0
- C=C(C)[SiH2]OC + C=CC=C (1,3-butadiene) -> CO[SiH2]C1(C)CC=CCC1: Diels-Alder reaction with 1,3-butadiene | -36.5 | -21.4
- C=C(C)[SiH2]OC + O (water) -> CO[SiH2]C(C)CO: addition of water to the C=C bond | -7.2 | 4.5
- C=C(C)[SiH2]OC + BrBr (bromine) -> CO[SiH2]C(C)(Br)CBr: addition of bromine to the C=C bond | -28.1 | -16.6
- C=C(C)[SiH2]OC + Cl (hydrogen chloride) -> CO[SiH2]C(C)CCl: addition of hydrogen chloride to the C=C bond | -12.9 | -2.5
- C=C(C)[SiH2]OC + C (methane) -> C=C[SiH2]OC + CC (ethane): exchange of groups with methane | 5.1 | 4.3
- C=CCN=CCSC + [H][H] (hydrogen) -> CCCN=CCSC: hydrogenation of the C=C bond | -31.0 | -21.9
- C=CCN=CCSC + OO (hydrogen peroxide) -> C=CCN=CCS(C)=O + O (water): oxidation of the sulfur atom with hydrogen peroxide | -50.9 | -49.5
- C=CCN=CCSC + BrBr (bromine) -> CSCC=NCC(Br)CBr: addition of bromine to the C=C bond | -30.3 | -17.9
- C=CCN=CCSC + C (methane) -> C=CC (propene) + CN=CCSC: exchange of groups with methane | 3.4 | 1.2
- C=CCN=CCSC + Cl (hydrogen chloride) -> CSCC=NCC(C)Cl: addition of hydrogen chloride to the C=C bond | -18.8 | -7.4
- C=CCN=CCSC + Br (hydrogen bromide) -> CSCC=NCCCBr: addition of hydrogen bromide to the C=C bond | -17.5 | -6.7
- C=CCN=CCSC + Cl (hydrogen chloride) -> CSCC=NCCCCl: addition of hydrogen chloride to the C=C bond | -16.2 | -4.7
- C=CCN=CCSC + [H][H] (hydrogen) -> C=CCNCCSC: hydrogenation of the C=N bond | -19.7 | -10.7
- CSC1=NOCC1 + ClCl (chlorine) -> CSC1=NOC(Cl)C1 + Cl (hydrogen chloride): chlorination of a saturated carbon | -32.7 | -32.1
- CSC1=NOCC1 + ClCl (chlorine) -> ClCSC1=NOCC1 + Cl (hydrogen chloride): chlorination of a saturated carbon | -24.6 | -24.2
- CSC1=NOCC1 + OO (hydrogen peroxide) -> CS(=O)C1=NOCC1 + O (water): oxidation of the sulfur atom with hydrogen peroxide | -45.2 | -44.2
- CSC1=NOCC1 + [H][H] (hydrogen) -> CSC1CCON1: hydrogenation of the C=N bond | -10.4 | -2.0
- C=CC(CSC)C(=O)NCC + OO (hydrogen peroxide) -> C=CC(CS(C)=O)C(=O)NCC + O (water): oxidation of the sulfur atom with hydrogen peroxide | -54.4 | -52.9
- C=CC(CSC)C(=O)NCC + Cl (hydrogen chloride) -> CCNC(=O)C(CSC)C(C)Cl: addition of hydrogen chloride to the C=C bond | -16.7 | -6.1
- C=CC(CSC)C(=O)NCC + [H][H] (hydrogen) -> CCNC(=O)C(CC)CSC: hydrogenation of the C=C bond | -29.5 | -20.9
- C=CC(CSC)C(=O)NCC + ClCl (chlorine) -> C=CC(CSCCl)C(=O)NCC + Cl (hydrogen chloride): chlorination of a saturated carbon | -28.6 | -27.7
- C=CC(CSC)C(=O)NCC + C (methane) -> C=CC(CSC)C(=O)NC + CC (ethane): exchange of groups with methane | 5.4 | 3.2
- C=CC(CSC)C(=O)NCC + C=CC=C (1,3-butadiene) -> CCNC(=O)C(CSC)C1CC=CCC1: Diels-Alder reaction with 1,3-butadiene | -38.4 | -22.9
- C=CC(CSC)C(=O)NCC + O (water) -> CCNC(=O)C(CCO)CSC: addition of water to the C=C bond | -9.2 | 1.9
- C=CC(CSC)C(=O)NCC + BrBr (bromine) -> CCNC(=O)C(CSC)C(Br)CBr: addition of bromine to the C=C bond | -26.5 | -14.6